Computed positions (Å), a relaxed molecule. Atoms in no particular order

atom x y z
H1 -2.330 -0.058 -1.389
C2 3.763 0.203 -0.560
C3 -3.075 -0.972 1.789
C4 0.980 0.727 -0.610
H5 0.852 -0.119 -2.623
H6 4.836 0.110 -0.568
C7 -3.146 -0.914 0.402
C8 0.838 -0.407 -1.577
S9 0.651 -2.461 0.299
H10 -2.081 -0.228 3.542
C11 0.714 -1.704 -1.284
H12 3.844 2.122 -1.442
O13 1.920 1.674 -1.115
H14 -3.874 -1.511 -0.128
H15 3.182 -0.621 -0.174
H16 -0.541 1.227 2.275
H17 -3.747 -1.613 2.341
C18 -1.327 0.682 0.354
H19 1.333 0.362 0.361
H20 -0.080 2.410 0.146
C21 -2.137 -0.196 2.463
C22 -0.322 1.501 -0.406
C23 -1.271 0.624 1.748
H24 0.119 -1.437 0.978
H25 0.659 -2.430 -2.085
H26 -0.716 1.796 -1.379
C27 3.231 1.326 -1.044
C28 -2.278 -0.092 -0.309

SMILES: C=CO[C@H](/C=C\S)Cc1ccccc1